# Isomers (computed, isolated molecules, 298.15 K)

## C8H11NO4S2 (±3 kJ/mol)

| isomer | relative enthalpy (kJ/mol) |
| --- | --- |
| O=S(=O)(c1cc[nH]c1)[C@@H]1OCS[C@H]1CO | 81.2 |
| CNS(=O)(=O)c1cccc(S(C)(=O)=O)c1 | 30.5 |
| CS(=O)(=O)CNS(=O)(=O)c1ccccc1 | 25.8 |
| Cc1ccc(S(=O)(=O)CS(N)(=O)=O)cc1 | 0.0 |

## C8H14F2O2 (±0.9 kJ/mol)

| isomer | relative enthalpy (kJ/mol) |
| --- | --- |
| CO[C@@]1(CO)CC[C@@H](F)[C@@]1(C)F | 14.2 |
| CO[C@@]1(CO)CC[C@H](F)[C@]1(C)F | 7.8 |
| CO[C@@]1(CO)CC[C@H](F)[C@@]1(C)F | 2.9 |
| CO[C@@]1(CO)CC[C@@H](F)[C@]1(C)F | 0.0 |

## C7H10O2 (±0.8 kJ/mol)

| isomer | relative enthalpy (kJ/mol) |
| --- | --- |
| C=C/C=C\CCC(=O)O | 5.4 |
| C=C/C=C/CCC(=O)O | 0.0 |

## C7H12OS (±0.8 kJ/mol)

| isomer | relative enthalpy (kJ/mol) |
| --- | --- |
| C=CC/C=C\[C@@H](O)SC | 8.5 |
| C=CC/C=C/[C@@H](O)SC | 0.0 |

## C2H4N2OS (±1.2 kJ/mol)

| isomer | relative enthalpy (kJ/mol) |
| --- | --- |
| C[S@@](=O)C=[N+]=[N-] | 314.1 |
| NC(=S)NC=O | 0.0 |

## C12H12ClNO3 (±1.1 kJ/mol)

| isomer | relative enthalpy (kJ/mol) |
| --- | --- |
| C=C[C@@H](CCl)O/C=C/c1ccc([N+](=O)[O-])cc1 | 4.6 |
| C=C[C@@H](CCl)O/C=C\c1ccc([N+](=O)[O-])cc1 | 0.0 |

## C8H14NOP (±0.9 kJ/mol)

| isomer | relative enthalpy (kJ/mol) |
| --- | --- |
| CP(C)/C(=C\C(N)=O)C1CC1 | 1.4 |
| CP(C)/C(=C/C(N)=O)C1CC1 | 0.0 |

## C12H15NO (±3 kJ/mol)

| isomer | relative enthalpy (kJ/mol) |
| --- | --- |
| CCN1C[C@@H](c2ccccc2)CC1=O | 4.4 |
| CC[C@@H]1CC(=O)N(c2ccccc2)C1 | 0.3 |
| C[C@@H]1CC(=O)N(Cc2ccccc2)C1 | 0.0 |